**Enthalpies of homolysis (computed, isolated molecules, 298.15 K, ±0.5 kcal/mol)**

**NCC1CC(=O)N(C(F)(F)F)C1**

| bond | radicals formed | enthalpy of homolysis (kcal/mol) |
| --- | --- | --- |
| C-C | [CH2]N + O=C1C[CH]CN1C(F)(F)F | 81.8 |
| C-N | [NH2] + [CH2]C1CC(=O)N(C(F)(F)F)C1 | 86.7 |
| C-H | N[CH]C1CC(=O)N(C(F)(F)F)C1 + [H] | 92.6 |
| C-H | NCC1[CH]N(C(F)(F)F)C(=O)C1 + [H] | 95.3 |
| C-H | NCC1[CH]C(=O)N(C(F)(F)F)C1 + [H] | 95.7 |
| C-H | NC[C]1CC(=O)N(C(F)(F)F)C1 + [H] | 97.4 |
| N-H | [NH]CC1CC(=O)N(C(F)(F)F)C1 + [H] | 100.1 |
| C-N | NCC1C[N]C(=O)C1 + F[C](F)F | 101.8 |
| C-F | NCC1CC(=O)N([C](F)F)C1 + [F] | 124.9 |

**NCC1CC(=O)N(C(N)=O)C1**

| bond | radicals formed | enthalpy of homolysis (kcal/mol) |
| --- | --- | --- |
| C-C | [CH2]N + NC(=O)N1C[CH]CC1=O | 81.1 |
| C-N | [NH2] + [CH2]C1CC(=O)N(C(N)=O)C1 | 86.4 |
| C-H | N[CH]C1CC(=O)N(C(N)=O)C1 + [H] | 92.4 |
| C-H | NCC1[CH]C(=O)N(C(N)=O)C1 + [H] | 94.9 |
| C-H | NCC1[CH]N(C(N)=O)C(=O)C1 + [H] | 95.5 |
| C-H | NC[C]1CC(=O)N(C(N)=O)C1 + [H] | 97.1 |
| N-H | [NH]CC1CC(=O)N(C(N)=O)C1 + [H] | 100.3 |
| C-N | NCC1C[N]C(=O)C1 + N[C]=O | 103.8 |
| C-N | NCC1CC(=O)N([C]=O)C1 + [NH2] | 105.2 |
| N-H | [NH]C(=O)N1CC(CN)CC1=O + [H] | 115.6 |

**NCC1CC(=O)N(C=O)C1**

| bond | radicals formed | enthalpy of homolysis (kcal/mol) |
| --- | --- | --- |
| C-C | [CH2]N + O=CN1C[CH]CC1=O | 81.2 |
| C-N | [NH2] + [CH2]C1CC(=O)N(C=O)C1 | 86.4 |
| C-H | N[CH]C1CC(=O)N(C=O)C1 + [H] | 92.3 |
| C-H | NCC1[CH]N(C=O)C(=O)C1 + [H] | 94.1 |
| C-H | NCC1[CH]C(=O)N(C=O)C1 + [H] | 94.7 |
| C-H | NCC1CC(=O)N([C]=O)C1 + [H] | 96.9 |
| C-H | NC[C]1CC(=O)N(C=O)C1 + [H] | 97.1 |
| N-H | [NH]CC1CC(=O)N(C=O)C1 + [H] | 99.7 |
| C-N | NCC1C[N]C(=O)C1 + [CH]=O | 101.1 |

**NCC1CC(=O)N(CN)C1**

| bond | radicals formed | enthalpy of homolysis (kcal/mol) |
| --- | --- | --- |
| C-N | [CH2]N1CC(CN)CC1=O + [NH2] | 81.1 |
| C-C | [CH2]N + NCN1C[CH]CC1=O | 81.4 |
| C-N | [NH2] + [CH2]C1CC(=O)N(CN)C1 | 86.4 |
| C-N | NCC1C[N]C(=O)C1 + [CH2]N | 90.7 |
| C-H | N[CH]C1CC(=O)N(CN)C1 + [H] | 92.5 |
| C-H | NCC1[CH]N(CN)C(=O)C1 + [H] | 92.8 |
| C-H | N[CH]N1CC(CN)CC1=O + [H] | 93.8 |
| C-H | NCC1[CH]C(=O)N(CN)C1 + [H] | 95.4 |
| C-H | NC[C]1CC(=O)N(CN)C1 + [H] | 97.1 |
| N-H | [NH]CC1CC(=O)N(CN)C1 + [H] | 99.5 |
| N-H | [NH]CN1CC(CN)CC1=O + [H] | 101.9 |

**NCC1CC(=O)N(CO)C1**

| bond | radicals formed | enthalpy of homolysis (kcal/mol) |
| --- | --- | --- |
| C-C | [CH2]N + O=C1C[CH]CN1CO | 81.2 |
| C-N | [NH2] + [CH2]C1CC(=O)N(CO)C1 | 86.2 |
| C-O | [CH2]N1CC(CN)CC1=O + [OH] | 90.7 |
| C-H | NCC1CC(=O)N([CH]O)C1 + [H] | 91.7 |
| C-H | N[CH]C1CC(=O)N(CO)C1 + [H] | 92.6 |
| C-H | NCC1[CH]N(CO)C(=O)C1 + [H] | 93.9 |
| C-H | NCC1[CH]C(=O)N(CO)C1 + [H] | 95.5 |
| C-N | NCC1C[N]C(=O)C1 + [CH2]O | 96.1 |
| C-H | NC[C]1CC(=O)N(CO)C1 + [H] | 97.0 |
| N-H | [NH]CC1CC(=O)N(CO)C1 + [H] | 99.8 |
| O-H | NCC1CC(=O)N(C[O])C1 + [H] | 106.8 |

**NCC1CC(=O)N(F)C1**

| bond | radicals formed | enthalpy of homolysis (kcal/mol) |
| --- | --- | --- |
| F-N | NCC1C[N]C(=O)C1 + [F] | 70.4 |
| C-C | [CH2]N + O=C1C[CH]CN1F | 82.3 |
| C-N | [NH2] + [CH2]C1CC(=O)N(F)C1 | 86.5 |
| C-H | N[CH]C1CC(=O)N(F)C1 + [H] | 92.0 |
| C-H | NCC1[CH]C(=O)N(F)C1 + [H] | 95.0 |
| C-H | NCC1[CH]N(F)C(=O)C1 + [H] | 96.1 |
| C-H | NC[C]1CC(=O)N(F)C1 + [H] | 97.7 |
| N-H | [NH]CC1CC(=O)N(F)C1 + [H] | 99.9 |